## Calculated conformers (isolated molecules, atoms numbered as in the SMILES, hydrogens last, ±0.004 eV)

### CO[C@@H]1CC[C@H]2CCCC[C@@H]21

conformer: shape | relative energy (eV)
1: C1-O2-C3-C4 -79°; C5 on C6 equatorial; C3 on C11 equatorial | 0.000
2: C1-O2-C3-C4 -149°; C5 on C6 equatorial; C3 on C11 equatorial | 0.042
3: C1-O2-C3-C4 57°; C5 on C6 equatorial; C3 on C11 equatorial | 0.180
4: C1-O2-C3-C4 -82° | 0.257

### O=N[C@@H](F)C[C@@H]1CO1

1: O1-N2-C3-F4 -2°; N2-C3-C5-C6 161°; C3-C5-C6-C7 25° | 0.000
2: O1-N2-C3-F4 0°; N2-C3-C5-C6 67°; C3-C5-C6-C7 140° | 0.008
3: O1-N2-C3-F4 171°; N2-C3-C5-C6 168°; C3-C5-C6-C7 23° | 0.020
4: O1-N2-C3-F4 -2°; N2-C3-C5-C6 -62°; C3-C5-C6-C7 -89° | 0.030
5: O1-N2-C3-F4 -4°; N2-C3-C5-C6 170°; C3-C5-C6-C7 151° | 0.065

### O=N[C@@H](F)C[C@H]1CO1

1: O1-N2-C3-F4 -4°; N2-C3-C5-C6 173°; C3-C5-C6-C7 -140° | 0.000
2: O1-N2-C3-F4 168°; N2-C3-C5-C6 -180°; C3-C5-C6-C7 -140° | 0.012
3: O1-N2-C3-F4 -2°; N2-C3-C5-C6 -64°; C3-C5-C6-C7 94° | 0.041
4: O1-N2-C3-F4 165°; N2-C3-C5-C6 179°; C3-C5-C6-C7 92° | 0.049
5: O1-N2-C3-F4 -1°; N2-C3-C5-C6 62°; C3-C5-C6-C7 88° | 0.073

### NC[C@@H](Cc1ccc(Cl)cc1)c1ccco1

1: H17-N1-C2-C3 -180°; N1-C2-C3-C4 174°; C2-C3-C4-C5 -176°; C3-C4-C5-C6 87°; C2-C3-C12-C13 116° | 0.000
2: H17-N1-C2-C3 69°; N1-C2-C3-C4 59°; C2-C3-C4-C5 61°; C3-C4-C5-C6 -96°; C2-C3-C12-C13 -13° | 0.005
3: H17-N1-C2-C3 -168°; N1-C2-C3-C4 64°; C2-C3-C4-C5 -172°; C3-C4-C5-C6 93°; C2-C3-C12-C13 121° | 0.024
4: H17-N1-C2-C3 64°; N1-C2-C3-C4 174°; C2-C3-C4-C5 -64°; C3-C4-C5-C6 108°; C2-C3-C12-C13 113° | 0.041